Enthalpies of isomers, calculated (isolated molecules, 298.15 K, ±0.9 kJ/mol)

C15H18O

isomer	ΔH relative to the lowest isomer listed (kJ/mol)
O=C1[C@H](c2ccccc2)CC[C@H]1C1CCC1	0
O=C1[C@@H](C2CCC2)CC[C@H]1c1ccccc1	1

C5H4FNO2

isomer	ΔH relative to the lowest isomer listed (kJ/mol)
N#C[C@H]1C[C@H](F)C(=O)O1	0
N#C[C@H]1C[C@@H](F)C(=O)O1	3